Conformers, computed (gas phase, atoms numbered as in the SMILES, hydrogens last, ±0.4 kJ/mol)

**C=C[C@H](C=O)O/C=C\OC(F)(F)F**

conformer: shape | energy above the lowest (kJ/mol)
1: C1-C2-C3-C4 114°; C2-C3-C4-O5 72°; C2-C3-O6-C7 -79°; C3-O6-C7-C8 175°; C7-C8-O9-C10 -176° | 0.0
2: C1-C2-C3-C4 114°; C2-C3-C4-O5 90°; C2-C3-O6-C7 -171°; C3-O6-C7-C8 -165°; C7-C8-O9-C10 -172° | 1.2
3: C1-C2-C3-C4 121°; C2-C3-C4-O5 68°; C2-C3-O6-C7 -169°; C3-O6-C7-C8 -3°; C7-C8-O9-C10 -141° | 2.2
4: C1-C2-C3-C4 -103°; C2-C3-C4-O5 -106°; C2-C3-O6-C7 -176°; C3-O6-C7-C8 7°; C7-C8-O9-C10 -152° | 2.8
5: C1-C2-C3-C4 -105°; C2-C3-C4-O5 103°; C2-C3-O6-C7 -172°; C3-O6-C7-C8 -154°; C7-C8-O9-C10 -163° | 6.1

**COc1ccc(CC=C=Cc2ccccc2)cc1**

1: C1-O2-C3-C4 0°; C5-C6-C7-C8 -103°; C6-C7-C8-C9 -109°; C9-C10-C11-C12 -176° | 0.0
2: C1-O2-C3-C4 -2°; C5-C6-C7-C8 76°; C6-C7-C8-C9 -108°; C9-C10-C11-C12 -177° | 0.5
3: C1-O2-C3-C4 179°; C5-C6-C7-C8 -71°; C6-C7-C8-C9 117°; C9-C10-C11-C12 177° | 2.7

**C=C/C=C/S[C@H](C=C)CC(=O)O**

1: C1-C2-C3-C4 -180°; C3-C4-S5-C6 143°; C4-S5-C6-C7 61°; S5-C6-C7-C8 -116°; S5-C6-C9-C10 -67° | 0.0
2: C1-C2-C3-C4 -180°; C3-C4-S5-C6 144°; C4-S5-C6-C7 63°; S5-C6-C7-C8 -116°; S5-C6-C9-C10 -167° | 0.8
3: C1-C2-C3-C4 179°; C3-C4-S5-C6 -143°; C4-S5-C6-C7 -163°; S5-C6-C7-C8 -118°; S5-C6-C9-C10 -168° | 3.6
4: C1-C2-C3-C4 -180°; C3-C4-S5-C6 -119°; C4-S5-C6-C7 74°; S5-C6-C7-C8 -120°; S5-C6-C9-C10 -50° | 6.5
5: C1-C2-C3-C4 -179°; C3-C4-S5-C6 175°; C4-S5-C6-C7 66°; S5-C6-C7-C8 124°; S5-C6-C9-C10 -163° | 9.3

**C=C/C=C\S[C@H](C=C)CC(=O)O**

1: C1-C2-C3-C4 176°; C3-C4-S5-C6 150°; C4-S5-C6-C7 61°; S5-C6-C7-C8 -117°; S5-C6-C9-C10 -67° | 0.0
2: C1-C2-C3-C4 176°; C3-C4-S5-C6 152°; C4-S5-C6-C7 62°; S5-C6-C7-C8 -117°; S5-C6-C9-C10 -166° | 0.9
3: C1-C2-C3-C4 176°; C3-C4-S5-C6 151°; C4-S5-C6-C7 62°; S5-C6-C7-C8 -115°; S5-C6-C9-C10 -173° | 1.5
4: C1-C2-C3-C4 -176°; C3-C4-S5-C6 -147°; C4-S5-C6-C7 -163°; S5-C6-C7-C8 -114°; S5-C6-C9-C10 -175° | 4.5
5: C1-C2-C3-C4 175°; C3-C4-S5-C6 146°; C4-S5-C6-C7 -81°; S5-C6-C7-C8 -119°; S5-C6-C9-C10 -70° | 7.4